Conformers, calculated (gas phase, atoms numbered as in the SMILES, hydrogens last, machine-learned potential, ±0.1 kcal/mol):

O=CCNC(=O)[C@H](Br)CCc1ccccc1:

conformer,shape,ΔE (kcal/mol)
1,O1-C2-C3-N4 -5°; C2-C3-N4-C5 -76°; C3-N4-C5-O6 -7°; N4-C5-C7-Br8 4°; C5-C7-C9-C10 62°,0.00
2,O1-C2-C3-N4 -3°; C2-C3-N4-C5 -77°; C3-N4-C5-O6 -12°; N4-C5-C7-Br8 40°; C5-C7-C9-C10 -61°,0.14
3,O1-C2-C3-N4 1°; C2-C3-N4-C5 -169°; C3-N4-C5-O6 -8°; N4-C5-C7-Br8 -80°; C5-C7-C9-C10 -69°,0.38
4,O1-C2-C3-N4 -1°; C2-C3-N4-C5 171°; C3-N4-C5-O6 5°; N4-C5-C7-Br8 46°; C5-C7-C9-C10 -58°,0.45
5,O1-C2-C3-N4 -155°; C2-C3-N4-C5 -79°; C3-N4-C5-O6 -7°; N4-C5-C7-Br8 -59°; C5-C7-C9-C10 -174°,1.40

CN(C[SiH3])C(=O)CB(O)O:

conformer,shape,ΔE (kcal/mol)
1,C1-N2-C3-Si4 -178°; C1-N2-C5-O6 180°; N2-C5-C7-B8 174°; C5-C7-B8-O9 -177°; C7-B8-O9-H21 -180°; hydrogen bond O10-H···O6 1.81 Å,0.00
2,C1-N2-C3-Si4 -90°; C1-N2-C5-O6 178°; N2-C5-C7-B8 -177°; C5-C7-B8-O9 -2°; C7-B8-O9-H21 0°; hydrogen bond O9-H···O6 1.77 Å,1.77
3,C1-N2-C3-Si4 -91°; C1-N2-C5-O6 178°; N2-C5-C7-B8 -169°; C5-C7-B8-O9 -6°; C7-B8-O9-H21 0°; hydrogen bond O9-H···O6 1.79 Å,5.34
4,C1-N2-C3-Si4 82°; C1-N2-C5-O6 177°; N2-C5-C7-B8 90°; C5-C7-B8-O9 150°; C7-B8-O9-H21 178°,11.38

c1ccc2c(SC[C@H]3CCO[C@H]4CCCN[C@H]4C3)ccnc2c1:

conformer,shape,ΔE (kcal/mol)
1,C4-C5-S6-C7 112°; C5-S6-C7-C8 -57°; S6-C7-C8-C9 172°; O11 on C12 equatorial; C18 on C17 axial,0.00
2,C4-C5-S6-C7 -70°; C5-S6-C7-C8 -51°; S6-C7-C8-C9 175°; O11 on C12 equatorial; C18 on C17 axial,0.52
3,C4-C5-S6-C7 -63°; C5-S6-C7-C8 -76°; S6-C7-C8-C9 -60°; O11 on C12 equatorial; C18 on C17 axial,1.37
4,C4-C5-S6-C7 -102°; C5-S6-C7-C8 70°; S6-C7-C8-C9 68°; O11 on C12 equatorial; C18 on C17 axial,1.38
5,C4-C5-S6-C7 68°; C5-S6-C7-C8 59°; S6-C7-C8-C9 56°; O11 on C12 axial; C18 on C17 equatorial,1.75

c1ccc2c(SC[C@H]3CCO[C@H]4CCCN[C@@H]4C3)ccnc2c1:

conformer,shape,ΔE (kcal/mol)
1,C4-C5-S6-C7 179°; C5-S6-C7-C8 97°; S6-C7-C8-C9 163°; O11 on C12 equatorial; C18 on C17 equatorial,0.00
2,C4-C5-S6-C7 61°; C5-S6-C7-C8 87°; S6-C7-C8-C9 169°; O11 on C12 equatorial; C18 on C17 equatorial,0.08
3,C4-C5-S6-C7 178°; C5-S6-C7-C8 -179°; S6-C7-C8-C9 176°; O11 on C12 equatorial; C18 on C17 equatorial,1.94
4,C4-C5-S6-C7 178°; C5-S6-C7-C8 -177°; S6-C7-C8-C9 -57°; O11 on C12 equatorial; C18 on C17 equatorial,2.10
5,C4-C5-S6-C7 -68°; C5-S6-C7-C8 -65°; S6-C7-C8-C9 -44°; O11 on C12 equatorial; C18 on C17 equatorial,3.36

CC#C[C@H]1CCC=C[C@H]1CN:

conformer,shape,ΔE (kcal/mol)
1,C8-C9-C10-N11 -180°; C9-C10-N11-H25 167°,0.00
2,C8-C9-C10-N11 -66°; C9-C10-N11-H25 172°,0.89
3,C8-C9-C10-N11 -174°; C9-C10-N11-H25 73°,0.93
4,C8-C9-C10-N11 -56°; C9-C10-N11-H25 -168°,1.36
5,C8-C9-C10-N11 68°; C9-C10-N11-H25 -50°,1.44

O=C[C@H](/C=C/c1ccc([N+](=O)[O-])cc1)CF:

conformer,shape,ΔE (kcal/mol)
1,O1-C2-C3-C4 116°; C2-C3-C4-C5 109°; C4-C5-C6-C7 -13°; C8-C9-N10-O11 -180°; C2-C3-C15-F16 -176°,0.00
2,O1-C2-C3-C4 12°; C2-C3-C4-C5 141°; C4-C5-C6-C7 18°; C8-C9-N10-O11 -179°; C2-C3-C15-F16 -57°,0.52
3,O1-C2-C3-C4 -146°; C2-C3-C4-C5 111°; C4-C5-C6-C7 164°; C8-C9-N10-O11 -179°; C2-C3-C15-F16 63°,0.70
4,O1-C2-C3-C4 -115°; C2-C3-C4-C5 -106°; C4-C5-C6-C7 -165°; C8-C9-N10-O11 -179°; C2-C3-C15-F16 54°,1.45
5,O1-C2-C3-C4 -11°; C2-C3-C4-C5 -134°; C4-C5-C6-C7 -22°; C8-C9-N10-O11 -179°; C2-C3-C15-F16 -59°,1.55